**Calculated conformers (gas phase, atoms numbered as in the SMILES, hydrogens last, ±0.4 kJ/mol)**

C=C(OC)n1c([N+](=O)[O-])nnc1C(F)(F)O/C=N/O:

conformer: shape | relative energy (kJ/mol)
1: C1-C2-O3-C4 8°; C1-C2-N5-C6 -112°; N5-C6-N7-O8 -167°; N11-C12-C13-F14 97°; C12-C13-O16-C17 -60° | 0.0
2: C1-C2-O3-C4 -10°; C1-C2-N5-C6 108°; N5-C6-N7-O8 -6°; N11-C12-C13-F14 -107°; C12-C13-O16-C17 -58° | 0.5
3: C1-C2-O3-C4 -10°; C1-C2-N5-C6 121°; N5-C6-N7-O8 -20°; N11-C12-C13-F14 12°; C12-C13-O16-C17 -176° | 1.3
4: C1-C2-O3-C4 10°; C1-C2-N5-C6 -117°; N5-C6-N7-O8 -163°; N11-C12-C13-F14 -131°; C12-C13-O16-C17 -56° | 2.1
5: C1-C2-O3-C4 -8°; C1-C2-N5-C6 -59°; N5-C6-N7-O8 -37°; N11-C12-C13-F14 -97°; C12-C13-O16-C17 173° | 3.6

c1ncc(C2CC2)[nH]1:

conformer: shape; relative energy (kJ/mol)
1: C3-C4-C5-C6 -100°; 0.0
2: C3-C4-C5-C6 145°; 4.1

C/N=C(/CN)[S@](C)=O:

conformer: shape | relative energy (kJ/mol)
1: N2-C3-C4-N5 -3°; C3-C4-N5-H14 -67°; N2-C3-S6-C7 -84° | 0.0
2: N2-C3-C4-N5 94°; C3-C4-N5-H14 -76°; N2-C3-S6-C7 -88° | 1.1
3: N2-C3-C4-N5 -109°; C3-C4-N5-H14 -79°; N2-C3-S6-C7 -80°; hydrogen bond N5-H···O8 2.22 Å | 2.0
4: N2-C3-C4-N5 -12°; C3-C4-N5-H14 50°; N2-C3-S6-C7 89° | 9.4
5: N2-C3-C4-N5 24°; C3-C4-N5-H14 -44°; N2-C3-S6-C7 125° | 11.4

CS[C@H]1N[C@H](NC(=O)c2ncns2)C[C@](C)(S)[C@H]1OC(F)(F)F:

1: C1-S2-C3-N4 72°; N4-C5-N6-C7 143°; C5-N6-C7-O8 -3°; N6-C7-C9-N10 -1°; C14-C15-S17-H37 -57°; S2 on C3 axial; N6 on C5 equatorial; C16 on C15 axial; S17 on C15 equatorial; O19 on C18 equatorial | 0.0
2: C1-S2-C3-N4 146°; N4-C5-N6-C7 151°; C5-N6-C7-O8 -3°; N6-C7-C9-N10 -2°; C14-C15-S17-H37 60°; S2 on C3 axial; N6 on C5 equatorial; C16 on C15 axial; S17 on C15 equatorial; O19 on C18 equatorial | 3.6
3: C1-S2-C3-N4 68°; N4-C5-N6-C7 161°; C5-N6-C7-O8 0°; N6-C7-C9-N10 0°; C14-C15-S17-H37 -57° | 11.8
4: C1-S2-C3-N4 154°; N4-C5-N6-C7 -56°; C5-N6-C7-O8 -2°; N6-C7-C9-N10 -1°; C14-C15-S17-H37 175°; S2 on C3 axial; N6 on C5 equatorial; C16 on C15 axial; S17 on C15 equatorial; O19 on C18 equatorial; hydrogen bond N4-H···O8 2.22 Å | 14.2
5: C1-S2-C3-N4 146°; N4-C5-N6-C7 169°; C5-N6-C7-O8 9°; N6-C7-C9-N10 4°; C14-C15-S17-H37 175°; S2 on C3 axial; N6 on C5 equatorial; C16 on C15 axial; S17 on C15 equatorial; O19 on C18 equatorial | 19.1

CS[C@H]1N[C@H](NC(=O)c2ncns2)C[C@@](C)(S)[C@H]1OC(F)(F)F:

1: C1-S2-C3-N4 57°; N4-C5-N6-C7 68°; C5-N6-C7-O8 2°; N6-C7-C9-N10 2°; C14-C15-S17-H37 66°; S2 on C3 axial; N6 on C5 equatorial; C16 on C15 equatorial; S17 on C15 axial; O19 on C18 equatorial | 0.0
2: C1-S2-C3-N4 87°; N4-C5-N6-C7 156°; C5-N6-C7-O8 -4°; N6-C7-C9-N10 -4°; C14-C15-S17-H37 -27°; S2 on C3 axial; N6 on C5 equatorial; C16 on C15 equatorial; S17 on C15 axial; O19 on C18 equatorial | 11.6
3: C1-S2-C3-N4 157°; N4-C5-N6-C7 164°; C5-N6-C7-O8 5°; N6-C7-C9-N10 1°; C14-C15-S17-H37 61° | 26.4
4: C1-S2-C3-N4 56°; N4-C5-N6-C7 154°; C5-N6-C7-O8 -1°; N6-C7-C9-N10 -1°; C14-C15-S17-H37 -77° | 32.1

CS[C@H]1N[C@@H](NC(=O)c2ncns2)C[C@](C)(S)[C@H]1OC(F)(F)F:

1: C1-S2-C3-N4 -51°; N4-C5-N6-C7 -150°; C5-N6-C7-O8 4°; N6-C7-C9-N10 2°; C14-C15-S17-H37 167°; S2 on C3 equatorial; N6 on C5 equatorial; C16 on C15 equatorial; S17 on C15 axial; O19 on C18 axial | 0.0
2: C1-S2-C3-N4 -50°; N4-C5-N6-C7 -89°; C5-N6-C7-O8 -176°; N6-C7-C9-N10 19°; C14-C15-S17-H37 164°; S2 on C3 equatorial; N6 on C5 equatorial; C16 on C15 equatorial; S17 on C15 axial; O19 on C18 axial | 15.6
3: C1-S2-C3-N4 -51°; N4-C5-N6-C7 -147°; C5-N6-C7-O8 176°; N6-C7-C9-N10 -14°; C14-C15-S17-H37 172°; S2 on C3 equatorial; N6 on C5 equatorial; C16 on C15 equatorial; S17 on C15 axial; O19 on C18 axial | 19.3
4: C1-S2-C3-N4 162°; N4-C5-N6-C7 -154°; C5-N6-C7-O8 -173°; N6-C7-C9-N10 -2°; C14-C15-S17-H37 -27°; S2 on C3 equatorial; N6 on C5 equatorial; C16 on C15 equatorial; S17 on C15 axial; O19 on C18 axial | 24.6
5: C1-S2-C3-N4 -52°; N4-C5-N6-C7 -159°; C5-N6-C7-O8 -1°; N6-C7-C9-N10 2°; C14-C15-S17-H37 176° | 26.1